Calculated enthalpies of homolysis (isolated molecules, 298.15 K, ±0.02 eV):

**C=Cc1ncc(F)cn1**

bond	radicals formed	enthalpy of homolysis (eV)
C-H	C=Cc1n[c]c(F)cn1 + [H]	4.632
C-H	C=[C]c1ncc(F)cn1 + [H]	4.877
C-H	[CH]=Cc1ncc(F)cn1 + [H]	4.881
C-C	[CH]=C + Fc1cn[c]nc1	5.028
C-F	C=Cc1nc[c]cn1 + [F]	5.423

**CC(=O)CCC(=N)O**

bond	radicals formed	enthalpy of homolysis (eV)
C-C	[CH2]C(C)=O + [CH2]C(=N)O	3.378
C-C	C[C]=O + [CH2]CC(=N)O	3.631
C-C	[CH3] + N=C(O)CC[C]=O	3.698
C-H	CC(=O)[CH]CC(=N)O + [H]	3.950
C-H	CC(=O)C[CH]C(=N)O + [H]	3.996
C-C	[CH2]CC(C)=O + N=[C]O	4.139
C-H	[CH2]C(=O)CCC(=N)O + [H]	4.148
N-H	CC(=O)CCC(=[N])O + [H]	4.273
O-H	CC(=O)CCC(=N)[O] + [H]	4.291
C-O	CC(=O)CC[C]=N + [OH]	4.637

**O=C(F)CCl**

bond	radicals formed	enthalpy of homolysis (eV)
C-Cl	[CH2]C(=O)F + [Cl]	3.212
C-C	O=[C]F + [CH2]Cl	3.840
C-H	O=C(F)[CH]Cl + [H]	3.915
C-F	O=[C]CCl + [F]	5.109

**CC(=O)OC=CCN**

bond	radicals formed	enthalpy of homolysis (eV)
C-N	[CH2]C=COC(C)=O + [NH2]	3.024
C-O	C[C]=O + NCC=C[O]	3.203
C-H	CC(=O)OC=C[CH]N + [H]	3.370
C-C	[CH3] + NCC=CO[C]=O	4.106
C-C	[CH]=COC(C)=O + [CH2]N	4.164
C-H	[CH2]C(=O)OC=CCN + [H]	4.261
C-O	CC([O])=O + [CH]=CCN	4.350
N-H	CC(=O)OC=CC[NH] + [H]	4.380
C-H	CC(=O)OC=[C]CN + [H]	4.811
C-H	CC(=O)O[C]=CCN + [H]	4.892